Bond strengths (calculated, isolated molecules, 298.15 K, ±1.9 kJ/mol)

**CCC=NCCN**

| bond | radicals formed | bond dissociation enthalpy (kJ/mol) |
| --- | --- | --- |
| C-C | methyl radical ([CH3]) + [CH2]C=NCCN | 330.2 |
| C-C | ethyl radical ([CH2]C) + [CH]=NCCN | 377.7 |
| C-N | CCC=[N] + [CH2]CN | 320.8 |
| C-C | [CH2]N=CCC + [CH2]N | 303.6 |
| C-N | [CH2]CN=CCC + amino radical ([NH2]) | 365.0 |
| C-H | [CH2]CC=NCCN + hydrogen atom ([H]) | 427.9 |
| C-H | C[CH]C=NCCN + hydrogen atom ([H]) | 366.4 |
| C-H | CC[C]=NCCN + hydrogen atom ([H]) | 406.9 |
| C-H | CCC=N[CH]CN + hydrogen atom ([H]) | 369.2 |
| C-H | CCC=NC[CH]N + hydrogen atom ([H]) | 391.8 |
| N-H | CCC=NCC[NH] + hydrogen atom ([H]) | 421.4 |

**CCC=NCCO**

| bond | radicals formed | bond dissociation enthalpy (kJ/mol) |
| --- | --- | --- |
| C-C | methyl radical ([CH3]) + [CH2]C=NCCO | 330.2 |
| C-C | ethyl radical ([CH2]C) + [CH]=NCCO | 379.1 |
| C-N | CCC=[N] + [CH2]CO | 323.3 |
| C-C | [CH2]N=CCC + [CH2]O | 324.4 |
| C-O | [CH2]CN=CCC + hydroxyl radical ([OH]) | 403.6 |
| C-H | [CH2]CC=NCCO + hydrogen atom ([H]) | 426.5 |
| C-H | C[CH]C=NCCO + hydrogen atom ([H]) | 366.2 |
| C-H | CC[C]=NCCO + hydrogen atom ([H]) | 406.9 |
| C-H | CCC=N[CH]CO + hydrogen atom ([H]) | 364.8 |
| C-H | CCC=NC[CH]O + hydrogen atom ([H]) | 396.9 |
| O-H | CCC=NCC[O] + hydrogen atom ([H]) | 445.6 |

**CCC=NCSC**

| bond | radicals formed | bond dissociation enthalpy (kJ/mol) |
| --- | --- | --- |
| C-C | methyl radical ([CH3]) + [CH2]C=NCSC | 329.4 |
| C-C | ethyl radical ([CH2]C) + [CH]=NCSC | 380.2 |
| C-N | CCC=[N] + [CH2]SC | 282.4 |
| C-S | [CH2]N=CCC + C[S] | 259.2 |
| C-S | CCC=NC[S] + methyl radical ([CH3]) | 311.5 |
| C-H | [CH2]CC=NCSC + hydrogen atom ([H]) | 426.3 |
| C-H | C[CH]C=NCSC + hydrogen atom ([H]) | 363.4 |
| C-H | CC[C]=NCSC + hydrogen atom ([H]) | 407.3 |
| C-H | CCC=N[CH]SC + hydrogen atom ([H]) | 342.1 |
| C-H | [CH2]SCN=CCC + hydrogen atom ([H]) | 395.3 |

**CCC=NC[N+](=O)[O-]**

| bond | radicals formed | bond dissociation enthalpy (kJ/mol) |
| --- | --- | --- |
| C-C | methyl radical ([CH3]) + [CH2]C=NC[N+](=O)[O-] | 334.7 |
| C-C | ethyl radical ([CH2]C) + [CH]=NC[N+](=O)[O-] | 387.5 |
| C-N | CCC=[N] + [CH2][N+](=O)[O-] | 309.5 |
| C-H | [CH2]CC=NC[N+](=O)[O-] + hydrogen atom ([H]) | 428.7 |
| C-H | C[CH]C=NC[N+](=O)[O-] + hydrogen atom ([H]) | 365.9 |
| C-H | CC[C]=NC[N+](=O)[O-] + hydrogen atom ([H]) | 409.8 |
| C-H | CCC=N[CH][N+](=O)[O-] + hydrogen atom ([H]) | 363.6 |
| C-N | [CH2]N=CCC + O=[N+][O-] | 203.4 |

**CCCC=NCC#N**

| bond | radicals formed | bond dissociation enthalpy (kJ/mol) |
| --- | --- | --- |
| C-C | methyl radical ([CH3]) + [CH2]CC=NCC#N | 378.0 |
| C-C | ethyl radical ([CH2]C) + [CH2]C=NCC#N | 329.2 |
| C-C | [CH2]CC + [CH]=NCC#N | 385.5 |
| C-N | CCCC=[N] + [CH2]C#N | 272.9 |
| C-C | [CH2]N=CCCC + [C]#N | 444.9 |
| C-H | [CH2]CCC=NCC#N + hydrogen atom ([H]) | 424.6 |
| C-H | C[CH]CC=NCC#N + hydrogen atom ([H]) | 413.9 |
| C-H | CC[CH]C=NCC#N + hydrogen atom ([H]) | 367.9 |
| C-H | CCC[C]=NCC#N + hydrogen atom ([H]) | 407.9 |
| C-H | CCCC=N[CH]C#N + hydrogen atom ([H]) | 348.6 |

**CCCC=NCC(C)=O**

| bond | radicals formed | bond dissociation enthalpy (kJ/mol) |
| --- | --- | --- |
| C-C | methyl radical ([CH3]) + [CH2]CC=NCC(C)=O | 377.9 |
| C-C | ethyl radical ([CH2]C) + [CH2]C=NCC(C)=O | 325.7 |
| C-C | [CH2]CC + [CH]=NCC(C)=O | 381.7 |
| C-N | CCCC=[N] + [CH2]C(C)=O | 287.6 |
| C-C | [CH2]N=CCCC + acetyl radical (C[C]=O) | 300.0 |
| C-C | CCCC=NC[C]=O + methyl radical ([CH3]) | 357.6 |
| C-H | [CH2]CCC=NCC(C)=O + hydrogen atom ([H]) | 424.3 |
| C-H | C[CH]CC=NCC(C)=O + hydrogen atom ([H]) | 414.3 |
| C-H | CC[CH]C=NCC(C)=O + hydrogen atom ([H]) | 366.1 |
| C-H | CCC[C]=NCC(C)=O + hydrogen atom ([H]) | 407.0 |
| C-H | CCCC=N[CH]C(C)=O + hydrogen atom ([H]) | 341.7 |
| C-H | [CH2]C(=O)CN=CCCC + hydrogen atom ([H]) | 400.9 |

**CCCC=NCC(C)C**

| bond | radicals formed | bond dissociation enthalpy (kJ/mol) |
| --- | --- | --- |
| C-C | methyl radical ([CH3]) + [CH2]CC=NCC(C)C | 375.0 |
| C-C | ethyl radical ([CH2]C) + [CH2]C=NCC(C)C | 324.1 |
| C-C | [CH2]CC + [CH]=NCC(C)C | 375.3 |
| C-N | CCCC=[N] + [CH2]C(C)C | 316.3 |
| C-C | [CH2]N=CCCC + isopropyl radical (C[CH]C) | 323.0 |
| C-C | C[CH]CN=CCCC + methyl radical ([CH3]) | 373.4 |
| C-H | [CH2]CCC=NCC(C)C + hydrogen atom ([H]) | 425.5 |
| C-H | C[CH]CC=NCC(C)C + hydrogen atom ([H]) | 413.7 |
| C-H | CC[CH]C=NCC(C)C + hydrogen atom ([H]) | 366.5 |
| C-H | CCC[C]=NCC(C)C + hydrogen atom ([H]) | 403.5 |
| C-H | CCCC=N[CH]C(C)C + hydrogen atom ([H]) | 365.0 |
| C-H | CCCC=NC[C](C)C + hydrogen atom ([H]) | 407.7 |
| C-H | [CH2]C(C)CN=CCCC + hydrogen atom ([H]) | 426.4 |

**CCCC=NCC1CC1**

| bond | radicals formed | bond dissociation enthalpy (kJ/mol) |
| --- | --- | --- |
| C-C | methyl radical ([CH3]) + [CH2]CC=NCC1CC1 | 375.3 |
| C-C | ethyl radical ([CH2]C) + [CH2]C=NCC1CC1 | 326.4 |
| C-C | [CH2]CC + [CH]=NCC1CC1 | 376.5 |
| C-N | CCCC=[N] + [CH2]C1CC1 | 303.0 |
| C-C | [CH2]N=CCCC + [CH]1CC1 | 366.5 |
| C-H | [CH2]CCC=NCC1CC1 + hydrogen atom ([H]) | 423.7 |
| C-H | C[CH]CC=NCC1CC1 + hydrogen atom ([H]) | 413.0 |
| C-H | CC[CH]C=NCC1CC1 + hydrogen atom ([H]) | 367.6 |
| C-H | CCC[C]=NCC1CC1 + hydrogen atom ([H]) | 403.8 |
| C-H | CCCC=N[CH]C1CC1 + hydrogen atom ([H]) | 351.2 |
| C-H | CCCC=NC[C]1CC1 + hydrogen atom ([H]) | 450.1 |
| C-H | CCCC=NCC1[CH]C1 + hydrogen atom ([H]) | 455.1 |